**Isomers, calculated (isolated molecules, 298.15 K, from a machine-learned potential, ±0.19 kcal/mol)**

C6H10O2S2:

isomer: ΔH relative to the lowest isomer listed (kcal/mol)
C=C(CO/C=C\S)[S@](C)=O: 0.0
C=C(CO/C=C/S)[S@](C)=O: 1.7

C4H11NOSSi:

CO/C(CS)=N/C[SiH3]: 0.0
CO/C(CS)=N\C[SiH3]: 3.0